Bond strengths of CC(=O)c1csc(S)n1, computed (gas phase, 298.15 K, machine-learned potential, ±0.5 kcal/mol)

bond: radicals formed | bond dissociation enthalpy (kcal/mol)
C-H: CC(=O)c1[c]sc(S)n1 + hydrogen atom, [H] | 120.2
C-C: acetyl radical, C[C]=O + Sc1n[c]cs1 | 101.0
C-H: [CH2]C(=O)c1csc(S)n1 + hydrogen atom, [H] | 95.7
C-C: methyl radical, [CH3] + O=[C]c1csc(S)n1 | 88.2
C-S: CC(=O)c1cs[c]n1 + sulfanyl radical, [SH] | 86.9
S-H: CC(=O)c1csc([S])n1 + hydrogen atom, [H] | 79.7